## Computed conformers (isolated molecules, atoms numbered as in the SMILES, hydrogens last, ±0.004 eV)

### CC(C)(C)COC(=O)NCCO

{"conformer": "1", "shape": "C1-C2-C5-O6 -179°; C2-C5-O6-C7 -102°; C5-O6-C7-O8 -4°; O6-C7-N9-C10 172°; C7-N9-C10-C11 75°; hydrogen bond O12-H···O8 1.89 Å", "delta_e_ev": 0.000}
{"conformer": "2", "shape": "C1-C2-C5-O6 60°; C2-C5-O6-C7 179°; C5-O6-C7-O8 2°; O6-C7-N9-C10 -170°; C7-N9-C10-C11 -67°; hydrogen bond O12-H···O8 1.88 Å", "delta_e_ev": 0.004}
{"conformer": "3", "shape": "C1-C2-C5-O6 -59°; C2-C5-O6-C7 -105°; C5-O6-C7-O8 1°; O6-C7-N9-C10 -172°; C7-N9-C10-C11 -67°; hydrogen bond O12-H···O8 1.88 Å", "delta_e_ev": 0.005}
{"conformer": "4", "shape": "C1-C2-C5-O6 -60°; C2-C5-O6-C7 -105°; C5-O6-C7-O8 -3°; O6-C7-N9-C10 167°; C7-N9-C10-C11 -84°", "delta_e_ev": 0.037}
{"conformer": "5", "shape": "C1-C2-C5-O6 -60°; C2-C5-O6-C7 179°; C5-O6-C7-O8 2°; O6-C7-N9-C10 -172°; C7-N9-C10-C11 -84°", "delta_e_ev": 0.047}

### CC(C)(C)COC(=O)NCCc1ccccc1

{"conformer": "1", "shape": "C1-C2-C5-O6 64°; C2-C5-O6-C7 -106°; C5-O6-C7-O8 1°; O6-C7-N9-C10 -170°; C7-N9-C10-C11 79°", "delta_e_ev": 0.000}
{"conformer": "2", "shape": "C1-C2-C5-O6 61°; C2-C5-O6-C7 171°; C5-O6-C7-O8 0°; O6-C7-N9-C10 165°; C7-N9-C10-C11 -69°", "delta_e_ev": 0.004}
{"conformer": "3", "shape": "C1-C2-C5-O6 -179°; C2-C5-O6-C7 -144°; C5-O6-C7-O8 0°; O6-C7-N9-C10 169°; C7-N9-C10-C11 -74°", "delta_e_ev": 0.032}
{"conformer": "4", "shape": "C1-C2-C5-O6 -61°; C2-C5-O6-C7 -178°; C5-O6-C7-O8 -1°; O6-C7-N9-C10 171°; C7-N9-C10-C11 -76°", "delta_e_ev": 0.049}
{"conformer": "5", "shape": "C1-C2-C5-O6 -180°; C2-C5-O6-C7 107°; C5-O6-C7-O8 3°; O6-C7-N9-C10 171°; C7-N9-C10-C11 165°", "delta_e_ev": 0.054}

### CC(C)(C)COC(=O)NCO

{"conformer": "1", "shape": "C1-C2-C5-O6 -60°; C2-C5-O6-C7 -105°; C5-O6-C7-O8 -3°; O6-C7-N9-C10 170°; C7-N9-C10-O11 -64°", "delta_e_ev": 0.000}
{"conformer": "2", "shape": "C1-C2-C5-O6 61°; C2-C5-O6-C7 -174°; C5-O6-C7-O8 0°; O6-C7-N9-C10 -170°; C7-N9-C10-O11 63°", "delta_e_ev": 0.002}
{"conformer": "3", "shape": "C1-C2-C5-O6 -60°; C2-C5-O6-C7 -177°; C5-O6-C7-O8 -2°; O6-C7-N9-C10 12°; C7-N9-C10-O11 68°", "delta_e_ev": 0.081}
{"conformer": "4", "shape": "C1-C2-C5-O6 -61°; C2-C5-O6-C7 104°; C5-O6-C7-O8 7°; O6-C7-N9-C10 -9°; C7-N9-C10-O11 -68°", "delta_e_ev": 0.083}

### CC(C)(C)COC(=O)NCS(C)(=O)=O

{"conformer": "1", "shape": "C1-C2-C5-O6 -62°; C2-C5-O6-C7 -106°; C5-O6-C7-O8 -5°; O6-C7-N9-C10 -172°; C7-N9-C10-S11 90°", "delta_e_ev": 0.000}
{"conformer": "2", "shape": "C1-C2-C5-O6 -61°; C2-C5-O6-C7 -180°; C5-O6-C7-O8 -1°; O6-C7-N9-C10 173°; C7-N9-C10-S11 -94°", "delta_e_ev": 0.013}
{"conformer": "3", "shape": "C1-C2-C5-O6 179°; C2-C5-O6-C7 103°; C5-O6-C7-O8 3°; O6-C7-N9-C10 -173°; C7-N9-C10-S11 94°", "delta_e_ev": 0.013}
{"conformer": "4", "shape": "C1-C2-C5-O6 62°; C2-C5-O6-C7 -175°; C5-O6-C7-O8 1°; O6-C7-N9-C10 -172°; C7-N9-C10-S11 94°", "delta_e_ev": 0.013}
{"conformer": "5", "shape": "C1-C2-C5-O6 180°; C2-C5-O6-C7 170°; C5-O6-C7-O8 -1°; O6-C7-N9-C10 171°; C7-N9-C10-S11 -94°", "delta_e_ev": 0.015}